**Reaction enthalpies from bond strengths, calculated (isolated molecules, 298.15 K, bond dissociation enthalpies in kJ/mol, ±2 kJ/mol)**

O=C(CCO)CCCl + S (hydrogen sulfide) → O=C(CS)CCCl + CO (methanol); broken C-C in O=C(CCO)CCCl 347.5, S-H in S (hydrogen sulfide) 380.5; formed C-S in O=C(CS)CCCl 285.3, C-H in CO (methanol) 401.6; ΔH 728.0 - 686.9 = 41.1 kJ/mol

O=C(CCO)Cc1ccco1 + O (water) → OCCO (ethylene glycol) + O=CCc1ccco1; broken C-C in O=C(CCO)Cc1ccco1 366.9, O-H in O (water) 496.4; formed C-O in OCCO (ethylene glycol) 400.5, C-H in O=CCc1ccco1 376.9; ΔH 863.3 - 777.4 = 85.9 kJ/mol